# Computed enthalpies of isomers of C19H32O2S (gas phase, 298.15 K, machine-learned potential, ±1.3 kJ/mol)

| isomer | relative enthalpy (kJ/mol) |
| --- | --- |
| O[C@@H]([C@H]1C[C@@H]2CC[C@H](S)C[C@]23CCCC[C@@H]13)[C@H]1CCCCO1 | 81 |
| O[C@@H]([C@@H]1C[C@H]2CC[C@H](S)C[C@@]23CCCC[C@H]13)[C@@H]1CCCCO1 | 64 |
| O[C@@H]([C@@H]1C[C@H]2CC[C@H](S)C[C@@]23CCCC[C@H]13)[C@H]1CCCCO1 | 51 |
| O[C@@H]([C@@H]1C[C@H]2CC[C@@H](S)C[C@@]23CCCC[C@@H]13)[C@@H]1CCCCO1 | 0 |